**Heats of reaction (calculated, gas phase, 298.15 K, ±3 kJ/mol)**

reaction	type	heat of reaction (kJ/mol)
C=CC(CC#CC)N=O + 1,3-butadiene, C=CC=C → CC#CCC(N=O)C1CC=CCC1	Diels-Alder reaction with 1,3-butadiene	-167.3
C=CC(CN(C)C)N=O + water, O → CN(C)CC(CCO)N=O	addition of water to the C=C bond	-48.9
C=CC(COc1ccccc1)N=O + chlorine, ClCl → C=CC(Cl)(COc1ccccc1)N=O + hydrogen chloride, Cl	chlorination of a saturated carbon	-116.3